## Enthalpies of isomers, calculated (gas phase, 298.15 K)

### C5H7N3O3S (±2 kJ/mol)

isomer: enthalpy above the lowest of these (kJ/mol)
CS(=O)(=O)c1c[nH]c(=O)nc1N: 0.0
CS(=O)(=O)C/C=C\C(=O)N=[N+]=[N-]: 261.4

### C10H19F2N3S (±1.1 kJ/mol)

FC(F)NN[C@H]1CCC[C@@H]2CNCS[C@H]2C1: 0.0
FC(F)NN[C@H]1CCC[C@H]2CNCS[C@H]2C1: 17.0
FC(F)NN[C@H]1CCC[C@H]2CNCS[C@@H]2C1: 11.8
FC(F)NN[C@H]1CCC[C@@H]2CNCS[C@@H]2C1: 16.8

### C12H15N3S (±3 kJ/mol)

c1cc2c(NC3CCCCC3)snc2cn1: 26.4
NCc1scc2c3c(cnc12)C[C@H](N)CC3: 0.0
CC(C)c1ncccc1CCc1cnns1: 82.3